Computed electron affinities of radicals (gas phase, 298.15 K, machine-learned potential, ±0.6 kcal/mol):

radical: anion | electron affinity (kcal/mol)
[CH2]C(=O)Oc1ccc2ccc(SC)cc2n1: [CH2-]C(=O)Oc1ccc2ccc(SC)cc2n1 | 56.3
CSc1ccc2ccc([S])cc2n1: CSc1ccc2ccc([S-])cc2n1 | 61.9
Cc1ccc2ccc(C([O])=O)cc2n1: Cc1ccc2ccc(C(=O)[O-])cc2n1 | 85.2